Distorted molecules, calculated positions (bohr) and forces (hartree/bohr, ±0.00018). Atoms in the order of the SMILES, hydrogens last

N#C[C@@H](C[C@H]1CO1)c1ccc(C(F)(F)F)cc1

Energy above the relaxed shape: 0.2422 hartree

27
positions, forces
N 4.154 5.179 -2.065 -0.0880 -0.1155 0.1062
C 3.022 3.588 -0.638 0.1414 0.1869 -0.1726
C 2.052 1.767 0.785 -0.0768 -0.0933 0.0801
C -0.022 2.937 2.557 -0.1002 0.0291 -0.0627
C 0.851 4.901 4.474 0.0161 0.0709 -0.3229
C 0.143 5.200 6.798 -0.1440 0.0264 0.1565
O 2.149 3.799 6.065 0.1474 -0.0733 0.1355
C 0.780 -0.533 -0.781 0.0119 0.0407 -0.0050
C -0.105 -0.144 -3.199 0.0416 0.0891 -0.0415
C -1.015 -2.069 -4.650 -0.0072 0.0109 -0.0192
C -1.225 -4.331 -3.416 -0.0856 -0.0556 -0.1488
C -2.717 -6.449 -4.968 0.0805 0.0382 0.0414
F -1.897 -6.334 -7.345 -0.0080 -0.0192 -0.0069
F -5.073 -6.007 -4.846 -0.0577 0.0042 -0.0097
F -2.298 -8.698 -3.884 0.0014 -0.0072 -0.0167
C -0.920 -4.727 -1.064 0.0218 -0.0905 0.1096
C 0.332 -2.898 0.061 0.0691 0.0461 0.1697
H 3.267 1.173 2.355 0.0157 -0.0130 -0.0161
H -1.227 1.347 3.308 0.0202 0.0156 0.0058
H -1.598 3.916 1.111 0.0398 -0.0206 0.0345
H 2.043 6.827 3.212 -0.0382 -0.0525 0.0366
H -1.561 3.935 7.333 0.0280 0.0261 0.0017
H 0.131 7.119 7.709 0.0153 -0.0263 -0.0034
H 0.498 1.829 -4.101 -0.0241 -0.0432 0.0159
H -1.683 -1.866 -6.636 0.0116 0.0003 0.0209
H -1.054 -6.583 0.092 -0.0066 0.0319 -0.0334
H 1.142 -3.088 2.249 -0.0255 -0.0064 -0.0557

C=C(C)C=C=CC(F)F

Energy above the relaxed shape: 0.3559 hartree

17
positions, forces
C -2.858 2.522 4.459 -0.1141 -0.5533 -0.2779
C -0.928 1.199 2.399 -0.1491 0.0552 0.1503
C 0.686 2.974 1.616 0.1446 0.0771 -0.0826
C -1.012 -1.264 1.438 -0.2792 0.0910 0.2798
C 0.105 -2.069 -0.188 0.1976 -0.1588 -0.3069
C 1.456 -3.143 -2.067 0.0221 0.0102 0.0787
C 1.125 -2.639 -4.664 0.1111 -0.0741 -0.0654
F 3.152 -1.313 -5.992 -0.0167 -0.0215 0.0338
F 0.983 -4.897 -6.127 -0.0102 0.0366 0.0264
H -2.426 3.819 5.083 0.1277 0.4192 0.1973
H -4.596 1.051 4.905 0.0488 0.0513 -0.0004
H 1.124 2.745 -0.694 -0.0256 0.0275 0.0479
H 1.107 4.847 2.664 -0.0336 -0.0215 -0.0291
H 2.633 2.393 1.850 0.0184 -0.0206 0.0105
H -3.180 -2.331 2.231 0.0683 0.0220 -0.0219
H 3.181 -3.958 -1.329 0.0019 -0.0113 -0.0097
H -0.163 -1.397 -4.859 -0.1119 0.0710 -0.0306

COC(=O)CNC(=O)COO

Energy above the relaxed shape: 0.2221 hartree

20
positions, forces
C 3.915 -4.114 5.802 0.1154 0.1265 -0.0205
O 3.952 -2.417 3.151 0.1557 -0.0758 0.1365
C 1.890 -2.082 2.415 -0.2588 -0.0242 0.0029
O -0.365 -2.958 3.226 0.1101 0.0238 -0.0237
C 1.916 -0.248 0.522 -0.0778 -0.0649 -0.2048
N -0.739 0.044 -0.721 0.0071 0.0142 -0.0073
C -1.235 1.563 -2.840 -0.0936 -0.0488 0.1041
O 0.256 2.916 -3.623 0.1035 0.0789 -0.0666
C -4.190 1.986 -3.572 0.0362 -0.1718 0.1464
O -4.452 2.832 -5.712 0.0069 0.0869 -0.1363
O -3.635 5.540 -5.356 -0.0190 0.0289 -0.0095
H 2.669 -3.336 7.049 -0.0274 0.0445 0.0319
H 2.970 -5.566 5.353 -0.0430 -0.1292 -0.0441
H 5.978 -3.857 6.423 -0.0375 -0.0208 -0.0146
H 2.925 -0.921 -1.515 -0.0032 0.0190 0.0671
H 2.346 1.449 1.015 0.0412 0.1043 0.0336
H -1.945 -1.348 -0.442 -0.0101 -0.0157 0.0130
H -5.452 2.653 -2.028 0.0140 0.0003 -0.0058
H -4.523 -0.365 -3.779 -0.0105 0.0545 0.0025
H -1.793 5.747 -5.198 -0.0093 -0.0307 -0.0049

COc1ccc(-c2cc([Si](C)(C)C)no2)cc1

Energy above the relaxed shape: 0.2321 hartree

34
positions, forces
C 9.886 4.761 6.234 0.0443 -0.0044 -0.0280
O 7.737 5.853 5.219 -0.0540 -0.0227 -0.0112
C 5.886 4.047 4.014 0.1238 0.0561 0.0586
C 6.660 1.706 3.577 -0.0685 -0.0711 -0.0130
C 4.543 0.045 2.551 0.1477 -0.0355 0.0092
C 2.547 1.046 1.497 -0.0900 0.0793 -0.0295
C 0.613 -0.364 0.015 0.0497 -0.0141 0.0345
C -1.717 0.189 -0.854 -0.0251 0.0410 -0.0115
C -2.724 -2.209 -1.754 0.0125 0.0741 0.0236
Si -5.574 -3.041 -3.392 -0.0574 -0.0189 -0.0558
C -5.701 -6.537 -4.383 0.1111 0.0590 0.0054
C -5.756 -1.033 -6.523 0.0081 0.0261 0.0791
C -8.302 -2.613 -1.133 -0.1058 0.2674 -0.3939
N -1.191 -3.872 -1.173 0.0721 -0.1158 -0.0019
O 1.286 -2.916 -0.141 -0.0882 0.0438 -0.0193
C 1.979 3.800 1.870 0.0530 -0.0467 0.0219
C 3.800 5.200 3.293 -0.1157 -0.0082 -0.0646
H 11.068 4.033 4.602 -0.0066 0.0026 0.0176
H 9.694 3.191 7.558 -0.0108 0.0031 0.0022
H 11.063 6.260 7.086 -0.0121 -0.0053 -0.0009
H 8.394 0.883 4.236 0.0000 0.0000 -0.0022
H 5.412 -1.903 2.047 -0.0327 0.0290 0.0120
H -2.775 2.099 -0.884 0.0256 -0.0371 0.0010
H -5.435 -7.342 -2.604 0.0012 -0.0282 0.0271
H -3.860 -6.923 -5.526 -0.0337 0.0026 0.0180
H -7.227 -7.137 -5.305 -0.0636 -0.0211 -0.0355
H -4.209 -1.518 -7.629 0.0294 -0.0067 -0.0216
H -5.672 1.025 -5.992 0.0018 -0.0176 -0.0086
H -7.424 -1.327 -7.494 -0.0359 -0.0094 -0.0193
H -10.323 -2.744 -2.333 0.0549 -0.0113 0.0411
H -8.346 -0.371 -0.795 0.0033 -0.0465 0.0006
H -8.013 -3.351 0.196 0.0545 -0.2003 0.3506
H 0.235 4.439 1.058 -0.0003 0.0124 0.0027
H 3.322 7.107 3.532 0.0074 0.0241 0.0114

FC/C=C\OCCF

Energy above the relaxed shape: 0.0134 hartree

16
positions, forces
F -0.198 6.361 -1.325 0.0001 -0.0002 -0.0002
C -0.690 4.132 -2.651 -0.0002 0.0000 0.0001
C 1.441 2.334 -2.332 -0.0002 -0.0001 0.0002
C 1.207 0.059 -1.276 -0.0008 0.0002 0.0000
O -1.064 -0.843 -0.470 0.0003 -0.0003 -0.0007
C -0.971 -3.113 0.945 0.0004 0.0019 -0.0012
C -0.263 -2.683 3.664 0.0161 0.0984 -0.0631
F 2.281 -2.084 3.845 0.0027 0.0010 -0.0002
H -2.443 3.346 -1.922 0.0002 0.0002 -0.0002
H -0.943 4.670 -4.623 0.0001 0.0000 0.0002
H 3.293 2.894 -2.978 0.0001 0.0001 -0.0001
H 2.798 -1.204 -1.042 0.0003 -0.0002 0.0001
H 0.347 -4.449 0.079 -0.0002 0.0002 0.0002
H -2.865 -3.911 0.864 -0.0002 -0.0001 0.0001
H -1.337 -1.116 4.455 0.0001 0.0013 -0.0014
H -0.554 -4.188 4.633 -0.0188 -0.1025 0.0662

NC/C(=C/B(O)O)C1CC1

Energy above the relaxed shape: 0.0190 hartree

22
positions, forces
N -3.994 -3.397 0.899 -0.0006 0.0005 0.0005
C -3.016 -1.985 -1.271 -0.0007 0.0007 -0.0004
C -1.032 -0.139 -0.388 0.0009 0.0000 0.0006
C -1.357 2.360 -0.720 -0.0023 0.0069 -0.0028
B 0.283 4.613 0.244 0.0056 0.0345 -0.0004
O 2.203 4.448 1.956 -0.0007 -0.0052 0.0002
O -0.211 7.107 -0.553 -0.1073 -0.1532 -0.0693
C 1.173 -1.344 0.901 0.0009 -0.0005 -0.0006
C 2.776 -3.171 -0.574 0.0000 0.0005 0.0004
C 3.875 -0.688 0.243 -0.0005 -0.0001 -0.0004
H -5.136 -4.812 0.312 0.0003 0.0003 0.0001
H -5.056 -2.242 1.995 0.0004 -0.0005 -0.0005
H -2.151 -3.352 -2.550 0.0000 0.0001 0.0001
H -4.470 -0.960 -2.328 0.0004 -0.0003 0.0002
H -3.060 2.905 -1.734 0.0001 -0.0004 0.0002
H 2.547 2.726 2.408 0.0005 -0.0004 0.0005
H 0.724 8.235 0.082 0.1030 0.1172 0.0711
H 0.818 -1.917 2.831 -0.0002 0.0000 0.0002
H 2.364 -3.378 -2.563 0.0000 0.0000 0.0000
H 3.402 -4.869 0.363 -0.0001 -0.0001 0.0000
H 5.269 -0.703 1.735 0.0001 0.0001 0.0001
H 4.176 0.718 -1.204 0.0001 -0.0001 0.0001